Electron affinities of radicals (computed, gas phase, 298.15 K, ±0.5 kcal/mol)

radical,anion,electron affinity (kcal/mol)
C=CC(C)[N]C=CSC,C=CC(C)[N-]C=CSC,36.1
[CH2]C(=O)OC(CS)=NO,[CH2-]C(=O)OC(CS)=NO,58.4
CC(=O)OC(C[S])=NO,CC(=O)OC(C[S-])=NO,58.5
COC(C)C[S],COC(C)C[S-],50.0
[CH2]C(=O)C1CNCNC1,[CH2-]C(=O)C1CNCNC1,52.1
CC(=O)[C]1CNCNC1,CC(=O)[C-]1CNCNC1,42.4
CC(=O)C1C[N]CNC1,CC(=O)C1C[N-]CNC1,30.5